# Computed reaction energies (gas phase, 298.15 K, ±0.5 kcal/mol)

reaction: type | ΔH (kcal/mol) | ΔG (kcal/mol)
C#CC(C)C[N+](=O)[O-] + [H][H] ⇌ C=CC(C)C[N+](=O)[O-]: hydrogenation of the C#C bond to C=C | -41.2 | -32.4
C#CC(C)C[N+](=O)[O-] + ClCl ⇌ C#CC(CCl)C[N+](=O)[O-] + Cl: chlorination of a saturated carbon | -26.5 | -25.7
C#CC(C)C[N+](=O)[O-] + 3 [H][H] ⇌ C#CC(C)CN + 2 O: reduction of the nitro group with hydrogen | -104.3 | -100.8
C#CC(C)C[N+](=O)[O-] + C ⇌ C#C + CC(C)C[N+](=O)[O-]: exchange of groups with methane | 5.1 | 5.2